**Bond lengths and angles (calculated, isolated molecules, atoms numbered as in the SMILES, hydrogens last)**

NCc1nc(Cl)sc1OC(=O)[C@@]1(Cl)[C@@H](CN)CN[C@H]1Br:

bond      length (Å)
N1-C2     1.473
C2-C3     1.492
C3:N4     1.379
N4:C5     1.291
C5-Cl6    1.712
C5:S7     1.726
S7:C8     1.731
C8-O9     1.359
O9-C10    1.361
C10=O11   1.194
C10-C12   1.514
C12-Cl13  1.816
C12-C14   1.535
C14-C15   1.536
C15-N16   1.453
C14-C17   1.536
C17-N18   1.465
N18-C19   1.398
C19-Br20  2.038
C8:C3     1.360
C19-C12   1.527

angle       value (degrees)
N1-C2-C3    109.6
C2-C3-N4    120.3
C2-C3-C8    125.3
N4-C3-C8    114.3
C3-N4-C5    109.9
N4-C5-Cl6   123.3
N4-C5-S7    117.4
Cl6-C5-S7   119.3
C5-S7-C8    86.9
S7-C8-O9    126.6
S7-C8-C3    111.5
O9-C8-C3    121.9
C8-O9-C10   118.6
O9-C10-O11  123.9

NCc1nc(Cl)sc1OC(=O)[C@@]1(Cl)[C@H](CN)CN[C@@H]1Br:

bond      length (Å)
N1-C2     1.458
C2-C3     1.500
C3:N4     1.381
N4:C5     1.289
C5-Cl6    1.711
C5:S7     1.726
S7:C8     1.735
C8-O9     1.372
O9-C10    1.349
C10=O11   1.198
C10-C12   1.532
C12-Cl13  1.778
C12-C14   1.548
C14-C15   1.522
C15-N16   1.463
C14-C17   1.544
C17-N18   1.464
N18-C19   1.402
C19-Br20  2.014
C8:C3     1.360
C19-C12   1.535

angle       value (degrees)
N1-C2-C3    114.4
C2-C3-N4    119.0
C2-C3-C8    127.2
N4-C3-C8    113.8
C3-N4-C5    110.2
N4-C5-Cl6   123.4
N4-C5-S7    117.5
Cl6-C5-S7   119.1
C5-S7-C8    86.7
S7-C8-O9    126.2
S7-C8-C3    111.9
O9-C8-C3    121.9
C8-O9-C10   119.9
O9-C10-O11  123.8

NCc1nc(Cl)sc1OC(=O)[C@@]1(Cl)[C@H](CN)CN[C@H]1Br:

bond      length (Å)
N1-C2     1.472
C2-C3     1.493
C3:N4     1.378
N4:C5     1.291
C5-Cl6    1.711
C5:S7     1.726
S7:C8     1.729
C8-O9     1.361
O9-C10    1.346
C10=O11   1.197
C10-C12   1.523
C12-Cl13  1.789
C12-C14   1.537
C14-C15   1.518
C15-N16   1.456
C14-C17   1.538
C17-N18   1.462
N18-C19   1.383
C19-Br20  2.068
C8:C3     1.361
C19-C12   1.532

angle       value (degrees)
N1-C2-C3    110.3
C2-C3-N4    120.9
C2-C3-C8    124.9
N4-C3-C8    114.1
C3-N4-C5    109.9
N4-C5-Cl6   123.3
N4-C5-S7    117.5
Cl6-C5-S7   119.3
C5-S7-C8    86.8
S7-C8-O9    127.3
S7-C8-C3    111.8
O9-C8-C3    120.9
C8-O9-C10   119.8
O9-C10-O11  123.8

FC(F)(F)c1cocc1Cc1ccccc1:

bond     length (Å)
F1-C2    1.339
C2-F3    1.342
C2-F4    1.337
C2-C5    1.483
C5:C6    1.354
C6:O7    1.349
O7:C8    1.363
C8:C9    1.355
C9-C10   1.496
C10-C11  1.512
C11:C12  1.395
C12:C13  1.389
C13:C14  1.392
C14:C15  1.389
C15:C16  1.392
C9:C5    1.440
C16:C11  1.392

angle      value (degrees)
F1-C2-F3   107.4
F1-C2-F4   107.0
F1-C2-C5   111.2
F3-C2-F4   106.7
F3-C2-C5   111.6
F4-C2-C5   112.6
C2-C5-C6   125.2
C2-C5-C9   127.9
C6-C5-C9   106.9
C5-C6-O7   110.4
C6-O7-C8   106.6
O7-C8-C9   111.5
C8-C9-C10  127.0
C8-C9-C5   104.6

CSc1cc(C)[nH]n1:

bond   length (Å)
C1-S2  1.798
S2-C3  1.745
C3:C4  1.415
C4:C5  1.376
C5-C6  1.489
C5:N7  1.352
N7:N8  1.355
N8:C3  1.327

angle     value (degrees)
C1-S2-C3  99.8
S2-C3-C4  125.4
S2-C3-N8  122.8
C4-C3-N8  111.9
C3-C4-C5  104.9
C4-C5-C6  131.4
C4-C5-N7  105.9
C6-C5-N7  122.7
C5-N7-N8  113.5
N7-N8-C3  103.8

O=C(N[C@@H]1CC[C@@H]2CCN[C@H]2CC1)c1cnco1:

bond     length (Å)
O1=C2    1.221
C2-N3    1.350
N3-C4    1.458
C4-C5    1.535
C5-C6    1.532
C6-C7    1.524
C7-C8    1.546
C8-C9    1.529
C9-N10   1.460
N10-C11  1.460
C11-C12  1.518
C12-C13  1.526
C2-C14   1.475
C14:C15  1.352
C15:N16  1.388
N16:C17  1.289
C17:O18  1.351
C13-C4   1.529
O18:C14  1.373
C11-C7   1.536

angle      value (degrees)
O1-C2-N3   124.1
O1-C2-C14  120.6
N3-C2-C14  115.4
C2-N3-C4   121.4
N3-C4-C5   110.0
N3-C4-C13  107.0
C5-C4-C13  113.1
C4-C5-C6   115.4
C5-C6-C7   115.2
C6-C7-C8   113.8
C6-C7-C11  113.7
C8-C7-C11  104.6
C7-C8-C9   104.2
C8-C9-N10  102.3